## Conformers (calculated, isolated molecules, atoms numbered as in the SMILES, hydrogens last, from a machine-learned potential, ±0.1 kcal/mol)

### FC(F)(F)O[C@H]1C[C@H]2C[C@H]3CCC[C@@H]3S[C@@H]2CN1

conformer	shape	ΔE (kcal/mol)
1	F1-C2-O5-C6 176°; C2-O5-C6-C7 136°; O5 on C6 equatorial; C9 on C8 equatorial; S15 on C16 equatorial; C7 on C8 equatorial; C11 on C10 equatorial; C13 on C14 equatorial; C17 on C16 equatorial	0.00
2	F1-C2-O5-C6 178°; C2-O5-C6-C7 154°	1.14

### FC(F)(F)O[C@H]1C[C@H]2C[C@@H]3CCC[C@@H]3S[C@H]2CN1

conformer	shape	ΔE (kcal/mol)
1	F1-C2-O5-C6 56°; C2-O5-C6-C7 148°	0.00
2	F1-C2-O5-C6 55°; C2-O5-C6-C7 143°	0.71
3	F1-C2-O5-C6 166°; C2-O5-C6-C7 72°	1.54

### FC(F)(F)O[C@H]1C[C@@H]2CC[C@@H]2C1

conformer	shape	ΔE (kcal/mol)
1	F1-C2-O5-C6 176°; C2-O5-C6-C7 151°	0.00
2	F1-C2-O5-C6 -177°; C2-O5-C6-C7 99°	1.52
3	F1-C2-O5-C6 -79°; C2-O5-C6-C7 69°	2.03
4	F1-C2-O5-C6 171°; C2-O5-C6-C7 -89°	2.97
5	F1-C2-O5-C6 -51°; C2-O5-C6-C7 -51°	5.02

### FC(F)(F)OC1C[C@H]2CCC[C@@H]2C1

conformer	shape	ΔE (kcal/mol)
1	F1-C2-O5-C6 176°; C2-O5-C6-C7 -94°	0.00
2	F1-C2-O5-C6 81°; C2-O5-C6-C7 79°	3.05

### FC(F)(F)O[C@@H]1C[C@@H]2CCC[C@@H]2C1

conformer	shape	ΔE (kcal/mol)
1	F1-C2-O5-C6 65°; C2-O5-C6-C7 -152°	0.00
2	F1-C2-O5-C6 -56°; C2-O5-C6-C7 -151°	1.26
3	F1-C2-O5-C6 -51°; C2-O5-C6-C7 88°	2.72
4	F1-C2-O5-C6 71°; C2-O5-C6-C7 89°	3.97

### FC(F)(F)O[C@H]1C[C@H]2CCC[C@H]2CN1

conformer	shape	ΔE (kcal/mol)
1	F1-C2-O5-C6 -65°; C2-O5-C6-C7 150°	0.00
2	F1-C2-O5-C6 52°; C2-O5-C6-C7 147°	1.40
3	F1-C2-O5-C6 46°; C2-O5-C6-C7 75°	2.99
4	F1-C2-O5-C6 161°; C2-O5-C6-C7 -93°	3.37